## Computed conformers (isolated molecules, atoms numbered as in the SMILES, hydrogens last, from a machine-learned potential, ±0.4 kJ/mol)

### C=C[C@H](CO)SC#N

conformer,shape,energy above the lowest (kJ/mol)
1,C1-C2-C3-C4 -119°; C2-C3-C4-O5 176°; C3-C4-O5-H15 66°; C2-C3-S6-C7 60°,0.00
2,C1-C2-C3-C4 25°; C2-C3-C4-O5 63°; C3-C4-O5-H15 -61°; C2-C3-S6-C7 61°,3.52
3,C1-C2-C3-C4 -112°; C2-C3-C4-O5 67°; C3-C4-O5-H15 -60°; C2-C3-S6-C7 -180°,4.69
4,C1-C2-C3-C4 -123°; C2-C3-C4-O5 65°; C3-C4-O5-H15 -56°; C2-C3-S6-C7 -61°,5.10
5,C1-C2-C3-C4 -132°; C2-C3-C4-O5 -64°; C3-C4-O5-H15 -175°; C2-C3-S6-C7 -74°,5.93

### NC(=O)CBc1ccc(F)cc1

conformer,shape,energy above the lowest (kJ/mol)
1,H13-N1-C2-O3 169°; N1-C2-C4-B5 -79°; C2-C4-B5-C6 -75°; C4-B5-C6-C7 -177°,0.00
2,H13-N1-C2-O3 -173°; N1-C2-C4-B5 -94°; C2-C4-B5-C6 -176°; C4-B5-C6-C7 2°,3.88
3,H13-N1-C2-O3 -10°; N1-C2-C4-B5 136°; C2-C4-B5-C6 -76°; C4-B5-C6-C7 -179°,8.45
4,H13-N1-C2-O3 -10°; N1-C2-C4-B5 153°; C2-C4-B5-C6 -80°; C4-B5-C6-C7 3°,8.60

### CC(=O)CC(=O)ONc1nnsn1

conformer,shape,energy above the lowest (kJ/mol)
1,C1-C2-C4-C5 -67°; C2-C4-C5-O6 -83°; C4-C5-O7-N8 -179°; C5-O7-N8-C9 75°; O7-N8-C9-N10 -163°,0.00
2,C1-C2-C4-C5 78°; C2-C4-C5-O6 -22°; C4-C5-O7-N8 175°; C5-O7-N8-C9 -73°; O7-N8-C9-N10 166°,0.56
3,C1-C2-C4-C5 74°; C2-C4-C5-O6 -27°; C4-C5-O7-N8 175°; C5-O7-N8-C9 -73°; O7-N8-C9-N10 165°,0.60
4,C1-C2-C4-C5 43°; C2-C4-C5-O6 -107°; C4-C5-O7-N8 179°; C5-O7-N8-C9 70°; O7-N8-C9-N10 24°,1.00
5,C1-C2-C4-C5 57°; C2-C4-C5-O6 18°; C4-C5-O7-N8 178°; C5-O7-N8-C9 -73°; O7-N8-C9-N10 165°,1.11

### O[C@H](c1ccncn1)C1CCCCC1

conformer,shape,energy above the lowest (kJ/mol)
1,H15-O1-C2-C3 10°; O1-C2-C3-C4 170°; O1-C2-C9-C10 -62°; C2 on C9 equatorial; hydrogen bond O1-H···N8 1.98 Å,0.00
2,H15-O1-C2-C3 22°; O1-C2-C3-C4 156°; O1-C2-C9-C10 65°; C2 on C9 equatorial; hydrogen bond O1-H···N8 2.03 Å,3.60
3,H15-O1-C2-C3 -76°; O1-C2-C3-C4 -16°; O1-C2-C9-C10 -67°; C2 on C9 equatorial,7.74
4,H15-O1-C2-C3 38°; O1-C2-C3-C4 141°; O1-C2-C9-C10 -179°; C2 on C9 axial; hydrogen bond O1-H···N8 2.16 Å,8.97
5,H15-O1-C2-C3 -66°; O1-C2-C3-C4 -29°; O1-C2-C9-C10 -174°; C2 on C9 equatorial,10.66

### C=C(C)CC(=O)/N=C/[S@](C)=O

conformer,shape,energy above the lowest (kJ/mol)
1,C1-C2-C4-C5 -108°; C2-C4-C5-O6 -99°; C4-C5-N7-C8 -101°; N7-C8-S9-C10 -62°,0.00
2,C1-C2-C4-C5 -115°; C2-C4-C5-O6 10°; C4-C5-N7-C8 125°; N7-C8-S9-C10 -76°,2.23
3,C1-C2-C4-C5 -109°; C2-C4-C5-O6 -84°; C4-C5-N7-C8 129°; N7-C8-S9-C10 -59°,3.03
4,C1-C2-C4-C5 -106°; C2-C4-C5-O6 -85°; C4-C5-N7-C8 134°; N7-C8-S9-C10 -53°,3.10

### CC(=O)C/C=C(/C1CC1)[Si](C)(C)C

conformer,shape,energy above the lowest (kJ/mol)
1,C1-C2-C4-C5 46°; C2-C4-C5-C6 105°; C5-C6-C7-C8 -98°; C5-C6-Si10-C11 -172°,0.00
2,C1-C2-C4-C5 -49°; C2-C4-C5-C6 -106°; C5-C6-C7-C8 -26°; C5-C6-Si10-C11 179°,0.21
3,C1-C2-C4-C5 166°; C2-C4-C5-C6 -131°; C5-C6-C7-C8 -97°; C5-C6-Si10-C11 -55°,1.18
4,C1-C2-C4-C5 -168°; C2-C4-C5-C6 119°; C5-C6-C7-C8 -99°; C5-C6-Si10-C11 -56°,2.45